**Conformers, computed (isolated molecules, atoms numbered as in the SMILES, hydrogens last, from a machine-learned potential, ±0.4 kJ/mol)**

C=Cc1ccc(Cl)c(/C=C/NCc2ccnnc2)c1:

{"conformer": "1", "shape": "C1-C2-C3-C4 -169°; C6-C8-C9-C10 148°; C9-C10-N11-C12 4°; C10-N11-C12-C13 68°; N11-C12-C13-C14 8°", "delta_e_kj_per_mol": 0.00}
{"conformer": "2", "shape": "C1-C2-C3-C4 169°; C6-C8-C9-C10 152°; C9-C10-N11-C12 11°; C10-N11-C12-C13 180°; N11-C12-C13-C14 50°", "delta_e_kj_per_mol": 2.23}
{"conformer": "3", "shape": "C1-C2-C3-C4 169°; C6-C8-C9-C10 -153°; C9-C10-N11-C12 -11°; C10-N11-C12-C13 179°; N11-C12-C13-C14 118°", "delta_e_kj_per_mol": 2.46}
{"conformer": "4", "shape": "C1-C2-C3-C4 5°; C6-C8-C9-C10 -154°; C9-C10-N11-C12 13°; C10-N11-C12-C13 178°; N11-C12-C13-C14 -123°", "delta_e_kj_per_mol": 3.80}
{"conformer": "5", "shape": "C1-C2-C3-C4 -168°; C6-C8-C9-C10 152°; C9-C10-N11-C12 -14°; C10-N11-C12-C13 -175°; N11-C12-C13-C14 119°", "delta_e_kj_per_mol": 4.57}

C=Cc1ccc(Cl)c(N(C)C)c1[C@@H](C)[C@]1(CC=O)CC[C@@H](Br)S1:

{"conformer": "1", "shape": "C1-C2-C3-C4 -34°; C6-C8-N9-C10 -53°; C8-C12-C13-C14 129°; C12-C13-C15-C16 145°; C13-C15-C16-C17 -67°", "delta_e_kj_per_mol": 0.00}
{"conformer": "2", "shape": "C1-C2-C3-C4 37°; C6-C8-N9-C10 -52°; C8-C12-C13-C14 108°; C12-C13-C15-C16 28°; C13-C15-C16-C17 54°", "delta_e_kj_per_mol": 10.41}
{"conformer": "3", "shape": "C1-C2-C3-C4 -38°; C6-C8-N9-C10 56°; C8-C12-C13-C14 -46°; C12-C13-C15-C16 176°; C13-C15-C16-C17 -60°", "delta_e_kj_per_mol": 12.97}
{"conformer": "4", "shape": "C1-C2-C3-C4 36°; C6-C8-N9-C10 81°; C8-C12-C13-C14 113°; C12-C13-C15-C16 34°; C13-C15-C16-C17 172°", "delta_e_kj_per_mol": 13.93}
{"conformer": "5", "shape": "C1-C2-C3-C4 -39°; C6-C8-N9-C10 -76°; C8-C12-C13-C14 -47°; C12-C13-C15-C16 62°; C13-C15-C16-C17 69°", "delta_e_kj_per_mol": 16.31}

C=Cc1ccc(Cl)c(N(C)C)c1[C@@H](C)[C@]1(CC=O)CC[C@H](Br)S1:

{"conformer": "1", "shape": "C1-C2-C3-C4 -49°; C6-C8-N9-C10 -77°; C8-C12-C13-C14 -56°; C12-C13-C15-C16 47°; C13-C15-C16-C17 -69°", "delta_e_kj_per_mol": 0.00}
{"conformer": "2", "shape": "C1-C2-C3-C4 36°; C6-C8-N9-C10 -47°; C8-C12-C13-C14 129°; C12-C13-C15-C16 66°; C13-C15-C16-C17 68°", "delta_e_kj_per_mol": 0.41}
{"conformer": "3", "shape": "C1-C2-C3-C4 -38°; C6-C8-N9-C10 59°; C8-C12-C13-C14 -43°; C12-C13-C15-C16 175°; C13-C15-C16-C17 -57°", "delta_e_kj_per_mol": 1.48}
{"conformer": "4", "shape": "C1-C2-C3-C4 31°; C6-C8-N9-C10 -53°; C8-C12-C13-C14 132°; C12-C13-C15-C16 172°; C13-C15-C16-C17 -58°", "delta_e_kj_per_mol": 1.92}
{"conformer": "5", "shape": "C1-C2-C3-C4 35°; C6-C8-N9-C10 87°; C8-C12-C13-C14 126°; C12-C13-C15-C16 -62°; C13-C15-C16-C17 -174°", "delta_e_kj_per_mol": 4.05}

C=Cc1ccc(F)c(Cl)c1/C=C\[C@@]1(C(C)(C)C)CC[C@@H](F)[C@@H]1F:

{"conformer": "1", "shape": "C1-C2-C3-C4 28°; C8-C10-C11-C12 -97°; C11-C12-C13-C14 -134°; C12-C13-C14-C15 -170°", "delta_e_kj_per_mol": 0.00}
{"conformer": "2", "shape": "C1-C2-C3-C4 -24°; C8-C10-C11-C12 98°; C11-C12-C13-C14 128°; C12-C13-C14-C15 -56°", "delta_e_kj_per_mol": 1.62}
{"conformer": "3", "shape": "C1-C2-C3-C4 35°; C8-C10-C11-C12 -100°; C11-C12-C13-C14 125°; C12-C13-C14-C15 72°", "delta_e_kj_per_mol": 4.07}
{"conformer": "4", "shape": "C1-C2-C3-C4 -32°; C8-C10-C11-C12 95°; C11-C12-C13-C14 165°; C12-C13-C14-C15 -175°", "delta_e_kj_per_mol": 5.15}

C=Cc1ccc(N)c(N)n1:

{"conformer": "1", "shape": "C1-C2-C3-C4 178°; C5-C6-N7-H16 -13°; C6-C8-N9-H18 170°", "delta_e_kj_per_mol": 0.00}
{"conformer": "2", "shape": "C1-C2-C3-C4 5°; C5-C6-N7-H16 -138°; C6-C8-N9-H18 170°", "delta_e_kj_per_mol": 4.03}
{"conformer": "3", "shape": "C1-C2-C3-C4 180°; C5-C6-N7-H16 36°; C6-C8-N9-H18 51°", "delta_e_kj_per_mol": 12.41}
{"conformer": "4", "shape": "C1-C2-C3-C4 -3°; C5-C6-N7-H16 -172°; C6-C8-N9-H18 -51°", "delta_e_kj_per_mol": 15.97}

C=Cc1ccc(NC)cc1/C(=N/O)OC:

{"conformer": "1", "shape": "C1-C2-C3-C4 28°; C5-C6-N7-C8 17°; C9-C10-C11-N12 54°; C11-N12-O13-H26 1°; C10-C11-O14-C15 35°", "delta_e_kj_per_mol": 0.00}
{"conformer": "2", "shape": "C1-C2-C3-C4 27°; C5-C6-N7-C8 -168°; C9-C10-C11-N12 54°; C11-N12-O13-H26 0°; C10-C11-O14-C15 35°", "delta_e_kj_per_mol": 0.41}
{"conformer": "3", "shape": "C1-C2-C3-C4 24°; C5-C6-N7-C8 17°; C9-C10-C11-N12 64°; C11-N12-O13-H26 -179°; C10-C11-O14-C15 21°", "delta_e_kj_per_mol": 0.95}
{"conformer": "4", "shape": "C1-C2-C3-C4 20°; C5-C6-N7-C8 -167°; C9-C10-C11-N12 65°; C11-N12-O13-H26 -179°; C10-C11-O14-C15 19°", "delta_e_kj_per_mol": 1.09}